Computed bond strengths (gas phase, 298.15 K, ±0.019 eV)

CN(C)CCCCBr

| bond | radicals formed | bond dissociation enthalpy (eV) |
| --- | --- | --- |
| C-Br | [CH2]CCCN(C)C + [Br] | 3.137 |
| C-N | [CH3] + C[N]CCCCBr | 3.402 |
| C-N | C[N]C + [CH2]CCCBr | 3.470 |
| C-C | [CH2]N(C)C + [CH2]CCBr | 3.559 |
| C-C | [CH2]CN(C)C + [CH2]CBr | 3.813 |
| C-C | [CH2]CCN(C)C + [CH2]Br | 3.936 |
| C-H | CN(C)[CH]CCCBr + [H] | 4.003 |
| C-H | [CH2]N(C)CCCCBr + [H] | 4.019 |
| C-H | CN(C)CC[CH]CBr + [H] | 4.176 |
| C-H | CN(C)C[CH]CCBr + [H] | 4.287 |
| C-H | CN(C)CCC[CH]Br + [H] | 4.293 |

COC=CCBr

| bond | radicals formed | bond dissociation enthalpy (eV) |
| --- | --- | --- |
| C-Br | [CH2]C=COC + [Br] | 2.450 |
| C-O | [CH3] + [O]C=CCBr | 2.679 |
| C-H | COC=C[CH]Br + [H] | 3.742 |
| C-H | [CH2]OC=CCBr + [H] | 4.282 |
| C-O | C[O] + [CH]=CCBr | 4.415 |
| C-C | [CH]=COC + [CH2]Br | 4.433 |
| C-H | COC=[C]CBr + [H] | 4.775 |
| C-H | CO[C]=CCBr + [H] | 4.777 |